**Enthalpies of homolysis, calculated (isolated molecules, 298.15 K, from a machine-learned potential, ±0.5 kcal/mol)**

**C=CC1CCC(Br)C1**

{"bond": "C-Br", "radicals_formed": "C=CC1C[CH]CC1 + bromine atom ([Br])", "enthalpy_of_homolysis_kcal_per_mol": 68.9}
{"bond": "C-H", "radicals_formed": "C=C[C]1CCC(Br)C1 + hydrogen atom ([H])", "enthalpy_of_homolysis_kcal_per_mol": 81.5}
{"bond": "C-H", "radicals_formed": "C=CC1C[CH]C(Br)C1 + hydrogen atom ([H])", "enthalpy_of_homolysis_kcal_per_mol": 93.5}
{"bond": "C-H", "radicals_formed": "C=CC1[CH]C(Br)CC1 + hydrogen atom ([H])", "enthalpy_of_homolysis_kcal_per_mol": 93.8}
{"bond": "C-H", "radicals_formed": "C=CC1CC[C](Br)C1 + hydrogen atom ([H])", "enthalpy_of_homolysis_kcal_per_mol": 95.8}
{"bond": "C-H", "radicals_formed": "C=CC1[CH]CC(Br)C1 + hydrogen atom ([H])", "enthalpy_of_homolysis_kcal_per_mol": 97.0}
{"bond": "C-C", "radicals_formed": "vinyl radical ([CH]=C) + BrC1C[CH]CC1", "enthalpy_of_homolysis_kcal_per_mol": 97.5}
{"bond": "C-H", "radicals_formed": "C=[C]C1CCC(Br)C1 + hydrogen atom ([H])", "enthalpy_of_homolysis_kcal_per_mol": 107.9}
{"bond": "C-H", "radicals_formed": "[CH]=CC1CCC(Br)C1 + hydrogen atom ([H])", "enthalpy_of_homolysis_kcal_per_mol": 111.4}

**C=CC1CCC(C(=O)OC)C1**

{"bond": "C-H", "radicals_formed": "C=C[C]1CCC(C(=O)OC)C1 + hydrogen atom ([H])", "enthalpy_of_homolysis_kcal_per_mol": 81.8}
{"bond": "C-O", "radicals_formed": "C=CC1CCC(C([O])=O)C1 + methyl radical ([CH3])", "enthalpy_of_homolysis_kcal_per_mol": 87.2}
{"bond": "C-H", "radicals_formed": "C=CC1CC[C](C(=O)OC)C1 + hydrogen atom ([H])", "enthalpy_of_homolysis_kcal_per_mol": 88.8}
{"bond": "C-C", "radicals_formed": "C=CC1C[CH]CC1 + CO[C]=O", "enthalpy_of_homolysis_kcal_per_mol": 90.5}
{"bond": "C-H", "radicals_formed": "C=CC1C[CH]C(C(=O)OC)C1 + hydrogen atom ([H])", "enthalpy_of_homolysis_kcal_per_mol": 96.7}
{"bond": "C-H", "radicals_formed": "C=CC1[CH]C(C(=O)OC)CC1 + hydrogen atom ([H])", "enthalpy_of_homolysis_kcal_per_mol": 97.0}
{"bond": "C-H", "radicals_formed": "C=CC1[CH]CC(C(=O)OC)C1 + hydrogen atom ([H])", "enthalpy_of_homolysis_kcal_per_mol": 97.3}
{"bond": "C-C", "radicals_formed": "vinyl radical ([CH]=C) + COC(=O)C1C[CH]CC1", "enthalpy_of_homolysis_kcal_per_mol": 97.7}
{"bond": "C-H", "radicals_formed": "[CH2]OC(=O)C1CCC(C=C)C1 + hydrogen atom ([H])", "enthalpy_of_homolysis_kcal_per_mol": 99.4}
{"bond": "C-O", "radicals_formed": "C=CC1CCC([C]=O)C1 + methoxy radical (C[O])", "enthalpy_of_homolysis_kcal_per_mol": 100.2}
{"bond": "C-H", "radicals_formed": "C=[C]C1CCC(C(=O)OC)C1 + hydrogen atom ([H])", "enthalpy_of_homolysis_kcal_per_mol": 108.1}
{"bond": "C-H", "radicals_formed": "[CH]=CC1CCC(C(=O)OC)C1 + hydrogen atom ([H])", "enthalpy_of_homolysis_kcal_per_mol": 111.2}

**C=CC1CCC(C2CC2)C1**

{"bond": "C-H", "radicals_formed": "C=C[C]1CCC(C2CC2)C1 + hydrogen atom ([H])", "enthalpy_of_homolysis_kcal_per_mol": 81.4}
{"bond": "C-H", "radicals_formed": "C=CC1CC[C](C2CC2)C1 + hydrogen atom ([H])", "enthalpy_of_homolysis_kcal_per_mol": 93.1}
{"bond": "C-C", "radicals_formed": "C=CC1C[CH]CC1 + [CH]1CC1", "enthalpy_of_homolysis_kcal_per_mol": 95.1}
{"bond": "C-H", "radicals_formed": "C=CC1C[CH]C(C2CC2)C1 + hydrogen atom ([H])", "enthalpy_of_homolysis_kcal_per_mol": 96.4}
{"bond": "C-H", "radicals_formed": "C=CC1[CH]CC(C2CC2)C1 + hydrogen atom ([H])", "enthalpy_of_homolysis_kcal_per_mol": 96.5}
{"bond": "C-H", "radicals_formed": "C=CC1[CH]C(C2CC2)CC1 + hydrogen atom ([H])", "enthalpy_of_homolysis_kcal_per_mol": 97.5}
{"bond": "C-C", "radicals_formed": "vinyl radical ([CH]=C) + [CH]1CCC(C2CC2)C1", "enthalpy_of_homolysis_kcal_per_mol": 97.6}
{"bond": "C-H", "radicals_formed": "C=CC1CCC([C]2CC2)C1 + hydrogen atom ([H])", "enthalpy_of_homolysis_kcal_per_mol": 106.2}
{"bond": "C-H", "radicals_formed": "C=[C]C1CCC(C2CC2)C1 + hydrogen atom ([H])", "enthalpy_of_homolysis_kcal_per_mol": 108.0}
{"bond": "C-H", "radicals_formed": "C=CC1CCC(C2[CH]C2)C1 + hydrogen atom ([H])", "enthalpy_of_homolysis_kcal_per_mol": 108.8}
{"bond": "C-H", "radicals_formed": "[CH]=CC1CCC(C2CC2)C1 + hydrogen atom ([H])", "enthalpy_of_homolysis_kcal_per_mol": 111.4}

**C=CC1CCC(CC#N)C1**

{"bond": "C-C", "radicals_formed": "C=CC1C[CH]CC1 + [CH2]C#N", "enthalpy_of_homolysis_kcal_per_mol": 80.7}
{"bond": "C-H", "radicals_formed": "C=C[C]1CCC(CC#N)C1 + hydrogen atom ([H])", "enthalpy_of_homolysis_kcal_per_mol": 81.7}
{"bond": "C-H", "radicals_formed": "C=CC1CCC([CH]C#N)C1 + hydrogen atom ([H])", "enthalpy_of_homolysis_kcal_per_mol": 93.1}
{"bond": "C-H", "radicals_formed": "C=CC1CC[C](CC#N)C1 + hydrogen atom ([H])", "enthalpy_of_homolysis_kcal_per_mol": 96.2}
{"bond": "C-H", "radicals_formed": "C=CC1C[CH]C(CC#N)C1 + hydrogen atom ([H])", "enthalpy_of_homolysis_kcal_per_mol": 96.8}
{"bond": "C-H", "radicals_formed": "C=CC1[CH]CC(CC#N)C1 + hydrogen atom ([H])", "enthalpy_of_homolysis_kcal_per_mol": 97.0}
{"bond": "C-H", "radicals_formed": "C=CC1[CH]C(CC#N)CC1 + hydrogen atom ([H])", "enthalpy_of_homolysis_kcal_per_mol": 97.3}
{"bond": "C-C", "radicals_formed": "vinyl radical ([CH]=C) + N#CCC1C[CH]CC1", "enthalpy_of_homolysis_kcal_per_mol": 97.6}
{"bond": "C-H", "radicals_formed": "C=[C]C1CCC(CC#N)C1 + hydrogen atom ([H])", "enthalpy_of_homolysis_kcal_per_mol": 108.1}
{"bond": "C-H", "radicals_formed": "[CH]=CC1CCC(CC#N)C1 + hydrogen atom ([H])", "enthalpy_of_homolysis_kcal_per_mol": 111.2}
{"bond": "C-C", "radicals_formed": "[CH2]C1CCC(C=C)C1 + [C]#N", "enthalpy_of_homolysis_kcal_per_mol": 121.8}